Computed bonds broken and formed (isolated molecules, 298.15 K, bond dissociation enthalpies in kcal/mol, ±0.6 kcal/mol):

CC(=O)CCC(F)CS(C)(=O)=O + hydrogen bromide, Br -> CS(=O)(=O)CC(F)Br + 2-butanone, CCC(C)=O: ΔH 9.3 kcal/mol
  broken: C-C in CC(=O)CCC(F)CS(C)(=O)=O 91.7, Br-H in hydrogen bromide, Br 87.2
  formed: C-Br in CS(=O)(=O)CC(F)Br 67.9, C-H in 2-butanone, CCC(C)=O 101.7

O=C(COc1ccccc1)Cc1ccco1 + bromine, BrBr -> O=C(Br)Cc1ccco1 + BrCOc1ccccc1: ΔH -10.4 kcal/mol
  broken: C-C in O=C(COc1ccccc1)Cc1ccco1 81.5, Br-Br in bromine, BrBr 46.0
  formed: C-Br in O=C(Br)Cc1ccco1 69.5, C-Br in BrCOc1ccccc1 68.4

C=CCC1CC1C=C + hydrogen bromide, Br -> C=CBr + C=CC1CC1C: ΔH 7.9 kcal/mol
  broken: C-C in C=CCC1CC1C=C 97.6, Br-H in hydrogen bromide, Br 87.2
  formed: C-Br in C=CBr 79.8, C-H in C=CC1CC1C 97.1

CC(C)c1cccc2ccc(C(F)(F)F)cc12 + chlorine, ClCl -> CC(C)Cl + FC(F)(F)c1ccc2cccc(Cl)c2c1: ΔH -24.1 kcal/mol
  broken: C-C in CC(C)c1cccc2ccc(C(F)(F)F)cc12 100.4, Cl-Cl in chlorine, ClCl 57.8
  formed: C-Cl in CC(C)Cl 85.3, C-Cl in FC(F)(F)c1ccc2cccc(Cl)c2c1 97.0

C=CC([SiH3])OC(C)=N + hydrogen, [H][H] -> C=CC[SiH3] + CC(=N)O: ΔH -20.9 kcal/mol
  broken: C-O in C=CC([SiH3])OC(C)=N 61.2, H-H in hydrogen, [H][H] 104.1
  formed: C-H in C=CC[SiH3] 85.4, O-H in CC(=N)O 100.8